Computed vibrations (gas phase, harmonic)

O=C(N[C@H](CO)C1CC1)C1CCCC1, C11H19NO2:

Frequencies (harmonic, cm-1): 10, 26, 40, 58, 95, 117, 136, 189, 225, 258, 283, 287, 317, 335, 434, 477, 496, 536, 541, 636, 680, 702, 774, 786, 827, 838, 860, 876, 888, 922, 929, 939, 949, 963, 968, 1012, 1034, 1053, 1058, 1083, 1098, 1100, 1116, 1133, 1143, 1171, 1197, 1200, 1204, 1224, 1240, 1249, 1260, 1268, 1284, 1304, 1322, 1344, 1352, 1354, 1358, 1397, 1407, 1441, 1476, 1489, 1493, 1493, 1497, 1508, 1515, 1520, 1548, 1715, 2985, 3027, 3036, 3048, 3056, 3060, 3063, 3084, 3102, 3105, 3114, 3120, 3142, 3147, 3152, 3231, 3245, 3632, 3639
Zero-point energy: 772 kJ/mol
Entropy at 298.15 K (vibrations below 60 cm^-1 counted as 60): 503.9 J/(mol K)
Rotational constants (GHz): 1.334, 0.340, 0.297

O=C(N[C@H](CO)[C@H]1CN[C@H](SCc2conn2)C1)c1ccccc1, C16H20N4O3S:

Frequencies (harmonic, cm-1): 22, 29, 38, 55, 63, 70, 71, 100, 113, 123, 134, 147, 174, 184, 214, 227, 258, 285, 319, 324, 334, 386, 395, 399, 412, 418, 506, 515, 520, 567, 588, 621, 625, 644, 669, 671, 699, 707, 725, 738, 747, 751, 795, 813, 830, 855, 862, 872, 879, 887, 915, 945, 957, 970, 974, 987, 996, 1011, 1014, 1015, 1020, 1037, 1048, 1076, 1083, 1103, 1118, 1130, 1134, 1149, 1174, 1177, 1181, 1198, 1203, 1213, 1256, 1270, 1283, 1287, 1294, 1309, 1316, 1331, 1338, 1346, 1350, 1352, 1356, 1373, 1399, 1411, 1445, 1450, 1465, 1466, 1481, 1498, 1499, 1505, 1526, 1572, 1626, 1628, 1651, 1714, 3011, 3016, 3026, 3038, 3062, 3074, 3085, 3086, 3110, 3145, 3149, 3168, 3188, 3201, 3212, 3216, 3286, 3470, 3642, 3682
Zero-point energy: 938 kJ/mol
Entropy at 298.15 K (vibrations below 60 cm^-1 counted as 60): 648.3 J/(mol K)
Rotational constants (GHz): 0.248, 0.217, 0.136

O=C(N[C@H](CO)[C@H]1CN[C@@H](SCc2conn2)C1)c1ccccc1, C16H20N4O3S:

Frequencies (harmonic, cm-1): 30, 36, 51, 56, 63, 73, 80, 95, 110, 117, 137, 154, 159, 194, 206, 218, 250, 298, 310, 322, 328, 359, 376, 404, 412, 418, 484, 513, 587, 611, 618, 626, 636, 658, 663, 671, 672, 693, 705, 732, 739, 743, 761, 782, 814, 835, 858, 868, 868, 888, 916, 938, 950, 976, 977, 997, 999, 1013, 1014, 1018, 1027, 1043, 1048, 1086, 1100, 1108, 1112, 1128, 1136, 1147, 1172, 1174, 1184, 1198, 1200, 1232, 1258, 1259, 1266, 1281, 1291, 1308, 1317, 1326, 1331, 1343, 1353, 1354, 1357, 1387, 1398, 1408, 1428, 1449, 1458, 1479, 1484, 1499, 1508, 1515, 1527, 1581, 1619, 1626, 1652, 1709, 3000, 3032, 3053, 3055, 3069, 3070, 3080, 3091, 3120, 3127, 3136, 3182, 3190, 3198, 3206, 3213, 3267, 3491, 3541, 3666
Zero-point energy: 937 kJ/mol
Entropy at 298.15 K (vibrations below 60 cm^-1 counted as 60): 647.4 J/(mol K)
Rotational constants (GHz): 0.290, 0.209, 0.183